A molecule relaxed and distorted, calculated positions (Å). Atoms in the order of the SMILES, hydrogens last

Cc1ccc(/C=C\C=N\[S@](C)=O)cc1

0.377 eV higher:
atom x y z
C1 -3.050 -2.489 2.129
C2 -1.776 -2.113 1.462
C3 -1.290 -0.775 1.498
C4 -0.152 -0.458 0.869
C5 0.605 -1.395 0.134
C6 1.879 -1.057 -0.565
C7 2.218 0.059 -1.199
C8 1.262 1.197 -1.443
N9 1.751 2.276 -1.965
S10 0.564 3.447 -2.250
C11 1.391 4.691 -1.263
O12 -0.679 3.138 -1.517
C13 0.136 -2.729 0.081
C14 -1.064 -3.038 0.713
H15 -3.853 -1.774 1.881
H16 -2.914 -2.484 3.210
H17 -3.443 -3.468 1.806
H18 -1.863 -0.086 2.070
H19 0.237 0.538 0.959
H20 2.614 -1.856 -0.572
H21 3.200 0.176 -1.650
H22 0.265 1.088 -1.221
H23 1.446 4.318 -0.273
H24 0.804 5.601 -1.366
H25 2.352 4.843 -1.683
H26 0.712 -3.491 -0.448
H27 -1.428 -4.108 0.667

Relaxed:
atom x y z
C1 -3.061 -2.487 2.125
C2 -1.785 -2.112 1.427
C3 -1.296 -0.806 1.490
C4 -0.114 -0.450 0.858
C5 0.619 -1.393 0.130
C6 1.870 -1.075 -0.565
C7 2.193 0.060 -1.217
C8 1.296 1.176 -1.448
N9 1.742 2.259 -1.975
S10 0.551 3.440 -2.264
C11 1.391 4.684 -1.283
O12 -0.697 3.120 -1.548
C13 0.146 -2.708 0.095
C14 -1.042 -3.058 0.722
H15 -3.852 -1.772 1.901
H16 -2.924 -2.495 3.207
H17 -3.398 -3.476 1.823
H18 -1.846 -0.059 2.046
H19 0.251 0.563 0.954
H20 2.614 -1.865 -0.560
H21 3.180 0.156 -1.651
H22 0.241 1.080 -1.194
H23 1.448 4.319 -0.259
H24 0.787 5.586 -1.338
H25 2.380 4.852 -1.698
H26 0.709 -3.459 -0.445
H27 -1.397 -4.079 0.666